Computed forces (±0.9 kJ/mol/Å), one bond to hydrogen stretched or pressed. Atoms in the order of the SMILES, hydrogens last

| molecule | bond | relaxed length (Å) | length (Å) | force on H, away from its neighbour (kJ/mol/Å) | energy above the relaxed shape (kJ/mol) |
| --- | --- | --- | --- | --- | --- |
| FC(F)(F)OCCC(Br)Br | C8–H15 | 1.082 | 1.191 | -264.6 | 15.9 |
| CN(C)C1=CCC[C@H]1N | C6–H17 | 1.090 | 0.959 | 604.9 | 34.6 |
| CC(C)(C)NC(=S)N[N+](=O)[O-] | C1–H13 | 1.086 | 0.999 | 366.8 | 14.7 |